## Reaction enthalpies from bond strengths, calculated (gas phase, 298.15 K, bond dissociation enthalpies in kJ/mol, ±2 kJ/mol)

NC(=O)c1ccc(F)nn1 + chlorine, ClCl -> NC(=O)Cl + Fc1ccc(Cl)nn1: ΔH -72.2 kJ/mol
  broken: C-C in NC(=O)c1ccc(F)nn1 428.0, Cl-Cl in chlorine, ClCl 242.0
  formed: C-Cl in NC(=O)Cl 353.2, C-Cl in Fc1ccc(Cl)nn1 389.0

NC(=S)NCc1ccccc1 + hydrogen, [H][H] -> toluene, Cc1ccccc1 + NC(N)=S: ΔH -56.4 kJ/mol
  broken: C-N in NC(=S)NCc1ccccc1 285.8, H-H in hydrogen, [H][H] 435.4
  formed: C-H in toluene, Cc1ccccc1 374.7, N-H in NC(N)=S 402.9

C#CCC1C=C1Cc1ccccc1 + hydrogen fluoride, F -> fluoromethylbenzene, FCc1ccccc1 + C#CCC1C=C1: ΔH 77.2 kJ/mol
  broken: C-C in C#CCC1C=C1Cc1ccccc1 374.1, F-H in hydrogen fluoride, F 570.3
  formed: C-F in fluoromethylbenzene, FCc1ccccc1 414.0, C-H in C#CCC1C=C1 453.2